## Reaction thermochemistry, calculated (gas phase, 298.15 K, from a machine-learned potential, ±3 kJ/mol)

| reaction | type | reaction enthalpy (kJ/mol) | ΔG (kJ/mol) |
| --- | --- | --- | --- |
| O=[N+]([O-])CC=CCP(=O)(O)O + ClCl -> O=[N+]([O-])CC=CC(Cl)P(=O)(O)O + Cl | chlorination of a saturated carbon | -95.2 | -91.7 |
| O=[N+]([O-])CC=CCP(=O)(O)O + C -> C=CCP(=O)(O)O + CC[N+](=O)[O-] | exchange of groups with methane | 20.0 | 4.2 |
| O=[N+]([O-])CC=CCS + Cl -> O=[N+]([O-])CC(Cl)CCS | addition of hydrogen chloride to the C=C bond | -59.8 | -13.4 |
| O=[N+]([O-])CC=CCS + Br -> O=[N+]([O-])CC(Br)CCS | addition of hydrogen bromide to the C=C bond | -69.1 | -21.7 |